**Vibrations, calculated (isolated molecules, harmonic)**

**NC(=O)[C@H]1CC[C@H]2[C@H](CNC[C@H]2Nc2cccnc2)C1, C15H22N4O**

Frequencies (harmonic, cm-1): 21, 24, 48, 59, 81, 118, 129, 144, 179, 197, 204, 244, 269, 282, 295, 327, 344, 370, 384, 419, 436, 456, 498, 514, 521, 584, 593, 605, 617, 629, 653, 670, 721, 761, 764, 805, 816, 848, 858, 872, 899, 906, 926, 934, 957, 969, 984, 1002, 1026, 1029, 1043, 1045, 1065, 1069, 1084, 1093, 1117, 1131, 1142, 1163, 1173, 1178, 1206, 1211, 1224, 1245, 1258, 1265, 1284, 1288, 1300, 1320, 1330, 1337, 1339, 1343, 1364, 1367, 1373, 1380, 1390, 1398, 1422, 1432, 1435, 1444, 1488, 1492, 1497, 1504, 1511, 1517, 1520, 1535, 1625, 1626, 1638, 1763, 2936, 2953, 3000, 3010, 3023, 3025, 3034, 3034, 3035, 3072, 3074, 3081, 3086, 3094, 3133, 3183, 3198, 3212, 3543, 3599, 3610, 3755
Zero-point energy: 229.7 kcal/mol
Entropy at 298.15 K (vibrations below 60 cm^-1 counted as 60): 571.6 J/(mol K)
Rotational constants (GHz): 0.616, 0.170, 0.148

**NC(=O)[C@H]1CC[C@H]2[C@@H](CNC[C@@H]2Nc2cccnc2)C1, C15H22N4O**

Frequencies (harmonic, cm-1): 22, 32, 35, 46, 83, 119, 125, 137, 169, 181, 200, 213, 284, 290, 313, 330, 351, 373, 413, 416, 442, 471, 489, 508, 536, 547, 551, 586, 606, 629, 652, 666, 720, 762, 775, 796, 806, 847, 863, 883, 885, 906, 927, 930, 956, 979, 983, 1014, 1026, 1029, 1040, 1063, 1070, 1082, 1085, 1111, 1120, 1132, 1148, 1155, 1174, 1182, 1188, 1201, 1211, 1236, 1259, 1270, 1281, 1297, 1311, 1318, 1328, 1333, 1338, 1356, 1366, 1369, 1371, 1379, 1384, 1396, 1404, 1410, 1434, 1442, 1482, 1490, 1495, 1496, 1497, 1506, 1517, 1532, 1626, 1626, 1637, 1762, 2956, 2970, 3007, 3010, 3013, 3016, 3022, 3027, 3036, 3074, 3081, 3084, 3091, 3094, 3135, 3182, 3195, 3208, 3514, 3568, 3610, 3755
Zero-point energy: 229.4 kcal/mol
Entropy at 298.15 K (vibrations below 60 cm^-1 counted as 60): 573.2 J/(mol K)
Rotational constants (GHz): 0.824, 0.143, 0.130

**C=CCC(=S)Cc1cccs1, C9H10S2**

Frequencies (harmonic, cm-1): 15, 37, 49, 85, 93, 204, 259, 274, 342, 357, 439, 493, 521, 574, 612, 667, 701, 712, 762, 775, 842, 869, 908, 914, 942, 944, 955, 1023, 1058, 1082, 1096, 1124, 1188, 1198, 1239, 1277, 1287, 1308, 1321, 1368, 1395, 1453, 1470, 1479, 1480, 1578, 1687, 3044, 3046, 3112, 3114, 3141, 3158, 3205, 3224, 3236, 3255
Zero-point energy: 102.9 kcal/mol
Entropy at 298.15 K (vibrations below 60 cm^-1 counted as 60): 449.0 J/(mol K)
Rotational constants (GHz): 1.161, 0.622, 0.448